Reaction enthalpies from bond strengths, calculated (gas phase, 298.15 K, bond dissociation enthalpies in kJ/mol, ±2 kJ/mol)

CC(=O)OC=CC(=O)C[SiH3] + Br -> [SiH3]CBr + CC(=O)OC=CC=O; broken C-C in CC(=O)OC=CC(=O)C[SiH3] 344.0, Br-H in Br 364.7; formed C-Br in [SiH3]CBr 282.0, C-H in CC(=O)OC=CC=O 377.3; ΔH 708.7 - 659.3 = 49.4 kJ/mol

CC(C)(C)C=CC(=O)C[N+](=O)[O-] + N -> CC(C)(C)C=CN + O=CC[N+](=O)[O-]; broken C-C in CC(C)(C)C=CC(=O)C[N+](=O)[O-] 413.3, N-H in N 448.6; formed C-N in CC(C)(C)C=CN 420.4, C-H in O=CC[N+](=O)[O-] 378.5; ΔH 861.9 - 798.9 = 63.0 kJ/mol

CC(C)(C)CC(=O)C=CC1CO1 + CCl -> C + CC(C)(C)CC(=O)C=CC1(Cl)CO1; broken H-C in CC(C)(C)CC(=O)C=CC1CO1 367.9, C-Cl in CCl 349.7; formed H-C in C 438.0, C-Cl in CC(C)(C)CC(=O)C=CC1(Cl)CO1 301.4; ΔH 717.6 - 739.4 = -21.8 kJ/mol

CC(C)(C)CC(=O)C=CCN + [H][H] -> N + CC=CC(=O)CC(C)(C)C; broken N-C in CC(C)(C)CC(=O)C=CCN 285.0, H-H in [H][H] 435.4; formed N-H in N 448.6, C-H in CC=CC(=O)CC(C)(C)C 354.0; ΔH 720.4 - 802.6 = -82.2 kJ/mol

CC(C)CC(=O)C=CCF + S -> O=C(C=CCF)CS + CCC; broken C-C in CC(C)CC(=O)C=CCF 343.2, S-H in S 380.5; formed C-S in O=C(C=CCF)CS 283.2, C-H in CCC 411.8; ΔH 723.7 - 695.0 = 28.7 kJ/mol

CC=CC(=O)CBr + Cl -> CCl + C=CC(=O)CBr; broken C-C in CC=CC(=O)CBr 430.8, Cl-H in Cl 431.1; formed C-Cl in CCl 349.7, C-H in C=CC(=O)CBr 464.4; ΔH 861.9 - 814.1 = 47.8 kJ/mol

CC=CC(=O)CCl + N -> CC=CC(=O)C(N)Cl + [H][H]; broken C-H in CC=CC(=O)CCl 374.0, N-H in N 448.6; formed C-N in CC=CC(=O)C(N)Cl 343.3, H-H in [H][H] 435.4; ΔH 822.6 - 778.7 = 43.9 kJ/mol